**Reaction energies (computed, isolated molecules, 298.15 K, ±4 kJ/mol)**

reaction: ΔH (kJ/mol) | ΔG (kJ/mol)
- CCOc1cc(CCO)ccc1C(F)F + chlorine, ClCl ⇌ CCOc1cc(CC(O)Cl)ccc1C(F)F + hydrogen chloride, Cl: -141 | -138
- CCOc1cc(CCO)ccc1C(F)F + methane, C ⇌ ethanol, CCO + CCOc1cc(C)ccc1C(F)F: 15 | 2